Calculated electron affinities of radicals (gas phase, 298.15 K, from a machine-learned potential, ±0.5 kcal/mol)

{"radical": "[NH]Cc1c(CN)cccc1C1CC1", "anion": "[NH-]Cc1c(CN)cccc1C1CC1", "electron_affinity_kcal_per_mol": 30.6}
{"radical": "[NH]Cc1cccc(C2CC2)c1CN", "anion": "[NH-]Cc1cccc(C2CC2)c1CN", "electron_affinity_kcal_per_mol": 31.4}
{"radical": "O=C([CH]O)CC1CCC1", "anion": "O=C([CH-]O)CC1CCC1", "electron_affinity_kcal_per_mol": 34.3}
{"radical": "[CH2]C(=O)OC1CCN(SC)C1", "anion": "[CH2-]C(=O)OC1CCN(SC)C1", "electron_affinity_kcal_per_mol": 48.4}
{"radical": "O=C([CH]C1CCC1)CO", "anion": "O=C([CH-]C1CCC1)CO", "electron_affinity_kcal_per_mol": 49.2}
{"radical": "[O]Cc1ccc2c(-c3ccccc3)c[nH]c2c1", "anion": "[O-]Cc1ccc2c(-c3ccccc3)c[nH]c2c1", "electron_affinity_kcal_per_mol": 50.7}
{"radical": "CS[CH]C(=O)c1cccc(C(=O)O)c1", "anion": "CS[CH-]C(=O)c1cccc(C(=O)O)c1", "electron_affinity_kcal_per_mol": 50.9}
{"radical": "[CH2]C(=O)Oc1cc(Cl)[nH]n1", "anion": "[CH2-]C(=O)Oc1cc(Cl)[nH]n1", "electron_affinity_kcal_per_mol": 51.7}
{"radical": "[O]CC(=O)CC1CCC1", "anion": "O=C(C[O-])CC1CCC1", "electron_affinity_kcal_per_mol": 54.2}
{"radical": "OCc1ccc2c(c1)[N]C=C2c1ccccc1", "anion": "OCc1ccc2c(-c3ccccc3)c[n-]c2c1", "electron_affinity_kcal_per_mol": 62.4}
{"radical": "CC(=O)OC1=N[N]C(Cl)=C1", "anion": "CC(=O)Oc1cc(Cl)[n-]n1", "electron_affinity_kcal_per_mol": 79.0}
{"radical": "CSCC(=O)c1cccc(C([O])=O)c1", "anion": "CSCC(=O)c1cccc(C(=O)[O-])c1", "electron_affinity_kcal_per_mol": 89.7}